**Enthalpies of homolysis (calculated, gas phase, 298.15 K, some bonds left out, ±2 kJ/mol)**

**CCc1ccnc(C2CC2)n1**

| bond | radicals formed | enthalpy of homolysis (kJ/mol) |
| --- | --- | --- |
| C-H | CCc1[c]cnc(C2CC2)n1 + hydrogen atom ([H]) | 479 |
| C-C | CCc1ccn[c]n1 + [CH]1CC1 | 473 |
| C-H | CCc1ccnc(C2[CH]C2)n1 + hydrogen atom ([H]) | 456 |
| C-H | CCc1c[c]nc(C2CC2)n1 + hydrogen atom ([H]) | 443 |
| C-H | CCc1ccnc([C]2CC2)n1 + hydrogen atom ([H]) | 433 |
| C-H | [CH2]Cc1ccnc(C2CC2)n1 + hydrogen atom ([H]) | 427 |
| C-C | ethyl radical ([CH2]C) + [c]1ccnc(C2CC2)n1 | 412 |
| C-H | C[CH]c1ccnc(C2CC2)n1 + hydrogen atom ([H]) | 369 |
| C-C | methyl radical ([CH3]) + [CH2]c1ccnc(C2CC2)n1 | 335 |

**CCc1ccnc(C=O)n1**

| bond | radicals formed | enthalpy of homolysis (kJ/mol) |
| --- | --- | --- |
| C-H | CCc1[c]cnc(C=O)n1 + hydrogen atom ([H]) | 478 |
| C-H | CCc1c[c]nc(C=O)n1 + hydrogen atom ([H]) | 447 |
| C-H | [CH2]Cc1ccnc(C=O)n1 + hydrogen atom ([H]) | 428 |
| C-C | ethyl radical ([CH2]C) + O=Cc1n[c]ccn1 | 417 |
| C-H | CCc1ccnc([C]=O)n1 + hydrogen atom ([H]) | 382 |
| C-C | CCc1ccn[c]n1 + formyl radical ([CH]=O) | 381 |
| C-H | C[CH]c1ccnc(C=O)n1 + hydrogen atom ([H]) | 368 |
| C-C | methyl radical ([CH3]) + [CH2]c1ccnc(C=O)n1 | 336 |

**CCc1ccnc(CC)n1**

| bond | radicals formed | enthalpy of homolysis (kJ/mol) |
| --- | --- | --- |
| C-H | CCc1[c]cnc(CC)n1 + hydrogen atom ([H]) | 478 |
| C-H | CCc1c[c]nc(CC)n1 + hydrogen atom ([H]) | 444 |
| C-H | [CH2]Cc1nccc(CC)n1 + hydrogen atom ([H]) | 427 |
| C-H | [CH2]Cc1ccnc(CC)n1 + hydrogen atom ([H]) | 427 |
| C-C | CCc1ccn[c]n1 + ethyl radical ([CH2]C) | 423 |
| C-C | ethyl radical ([CH2]C) + CCc1n[c]ccn1 | 413 |
| C-H | C[CH]c1nccc(CC)n1 + hydrogen atom ([H]) | 371 |
| C-H | C[CH]c1ccnc(CC)n1 + hydrogen atom ([H]) | 369 |
| C-C | [CH2]c1nccc(CC)n1 + methyl radical ([CH3]) | 337 |
| C-C | methyl radical ([CH3]) + [CH2]c1ccnc(CC)n1 | 335 |

**CCc1ccnc(CO)n1**

| bond | radicals formed | enthalpy of homolysis (kJ/mol) |
| --- | --- | --- |
| C-H | CCc1[c]cnc(CO)n1 + hydrogen atom ([H]) | 480 |
| O-H | CCc1ccnc(C[O])n1 + hydrogen atom ([H]) | 457 |
| C-H | CCc1c[c]nc(CO)n1 + hydrogen atom ([H]) | 447 |
| C-H | [CH2]Cc1ccnc(CO)n1 + hydrogen atom ([H]) | 427 |
| C-C | CCc1ccn[c]n1 + [CH2]O | 418 |
| C-C | ethyl radical ([CH2]C) + OCc1n[c]ccn1 | 417 |
| C-H | C[CH]c1ccnc(CO)n1 + hydrogen atom ([H]) | 368 |
| C-O | [CH2]c1nccc(CC)n1 + hydroxyl radical ([OH]) | 361 |
| C-H | CCc1ccnc([CH]O)n1 + hydrogen atom ([H]) | 336 |
| C-C | methyl radical ([CH3]) + [CH2]c1ccnc(CO)n1 | 335 |

**CCc1ccnc(F)n1**

| bond | radicals formed | enthalpy of homolysis (kJ/mol) |
| --- | --- | --- |
| C-F | CCc1ccn[c]n1 + fluorine atom ([F]) | 542 |
| C-H | CCc1[c]cnc(F)n1 + hydrogen atom ([H]) | 484 |
| C-H | CCc1c[c]nc(F)n1 + hydrogen atom ([H]) | 452 |
| C-H | [CH2]Cc1ccnc(F)n1 + hydrogen atom ([H]) | 427 |
| C-C | ethyl radical ([CH2]C) + Fc1n[c]ccn1 | 423 |
| C-H | C[CH]c1ccnc(F)n1 + hydrogen atom ([H]) | 368 |
| C-C | methyl radical ([CH3]) + [CH2]c1ccnc(F)n1 | 336 |

**CCc1ccnc(NC(C)=O)n1**

| bond | radicals formed | enthalpy of homolysis (kJ/mol) |
| --- | --- | --- |
| C-H | CCc1[c]cnc(NC(C)=O)n1 + hydrogen atom ([H]) | 484 |
| C-N | CCc1ccn[c]n1 + CC([NH])=O | 471 |
| C-H | CCc1c[c]nc(NC(C)=O)n1 + hydrogen atom ([H]) | 447 |
| N-H | CCc1ccnc([N]C(C)=O)n1 + hydrogen atom ([H]) | 446 |
| C-H | [CH2]Cc1ccnc(NC(C)=O)n1 + hydrogen atom ([H]) | 427 |
| C-C | ethyl radical ([CH2]C) + CC(=O)Nc1n[c]ccn1 | 417 |
| C-H | [CH2]C(=O)Nc1nccc(CC)n1 + hydrogen atom ([H]) | 410 |
| C-N | CCc1ccnc([NH])n1 + acetyl radical (C[C]=O) | 385 |
| C-C | CCc1ccnc(N[C]=O)n1 + methyl radical ([CH3]) | 370 |
| C-C | methyl radical ([CH3]) + [CH2]c1ccnc(NC(C)=O)n1 | 336 |